Relaxed molecules, calculated positions (Å). Atoms in the order of the SMILES, hydrogens last

CCC(=O)/C=C(\O)C1CCC1

atom x y z
C1 -0.274 4.336 -1.190
C2 -0.798 3.165 -0.382
C3 -0.009 1.894 -0.585
O4 0.979 1.881 -1.331
C5 -0.447 0.709 0.118
C6 0.219 -0.471 -0.016
O7 1.290 -0.592 -0.790
C8 -0.172 -1.724 0.678
C9 -0.347 -3.009 -0.172
C10 0.299 -3.807 0.979
C11 0.913 -2.484 1.485
H12 -0.292 4.111 -2.254
H13 -0.881 5.223 -1.013
H14 0.756 4.562 -0.923
H15 -1.840 2.947 -0.626
H16 -0.786 3.387 0.689
H17 -1.313 0.758 0.762
H18 1.441 0.306 -1.185
H19 -1.055 -1.542 1.290
H20 -1.357 -3.267 -0.481
H21 0.305 -2.972 -1.042
H22 0.980 -4.612 0.716
H23 -0.451 -4.186 1.671
H24 1.892 -2.309 1.046
H25 0.951 -2.304 2.556

Bonds of each atom but hydrogen, with their lengths:
C1: C2 1.516, H12 1.088, H13 1.089, H14 1.088
C2: C1 1.516, C3 1.510, H15 1.092, H16 1.094
C3: C2 1.510, O4 1.238, C5 1.446
O4: C3 1.238
C5: C3 1.446, C6 1.362, H17 1.080
C6: C5 1.362, O7 1.327, C8 1.485
O7: C6 1.327, H18 0.993
C8: C6 1.485, C9 1.551, C11 1.551, H19 1.090
C9: C8 1.551, C10 1.542, H20 1.087, H21 1.088
C10: C9 1.542, C11 1.544, H22 1.087, H23 1.089
C11: C8 1.551, C10 1.544, H24 1.087, H25 1.087

Double bonds: C3=O4, C5=C6

Angles: C1–C2–C3 113°, C2–C3–O4 120°, C2–C3–C5 118°, O4–C3–C5 122°, C3–C5–C6 121°, C5–C6–O7 122°, C5–C6–C8 124°, O7–C6–C8 114°, C6–C8–C9 118°, C6–C8–C11 118°, C9–C8–C11 88°, C8–C9–C10 88°, C9–C10–C11 88°, C8–C11–C10 88°

C=CC(=C)c1ccco1

atom x y z
C1 -1.996 1.499 0.315
C2 -2.009 0.244 -0.148
C3 -0.847 -0.577 -0.502
C4 -1.015 -1.667 -1.272
C5 0.483 -0.210 -0.026
C6 0.942 0.472 1.062
C7 2.370 0.417 1.007
C8 2.671 -0.290 -0.109
O9 1.541 -0.682 -0.749
H10 -1.078 2.040 0.482
H11 -2.925 2.016 0.507
H12 -2.966 -0.231 -0.332
H13 -0.180 -2.288 -1.561
H14 -1.999 -1.934 -1.631
H15 0.338 0.923 1.827
H16 3.070 0.845 1.701
H17 3.597 -0.578 -0.572

Bonds of each atom but hydrogen, with their lengths:
C1: C2 1.338, H10 1.079, H11 1.080
C2: C1 1.338, C3 1.466, H12 1.084
C3: C2 1.466, C4 1.345, C5 1.460
C4: C3 1.345, H13 1.080, H14 1.081
C5: C3 1.460, C6 1.364, O9 1.366
C6: C5 1.364, C7 1.430, H15 1.074
C7: C6 1.430, C8 1.355, H16 1.075
C8: C7 1.355, O9 1.357, H17 1.075
O9: C5 1.366, C8 1.357

Double bonds: C1=C2, C3=C4
Aromatic bonds: C5:C6, C5:O9, C6:C7, C7:C8, C8:O9

Angles: C1–C2–C3 127°, C2–C3–C4 120°, C2–C3–C5 120°, C4–C3–C5 120°, C3–C5–C6 134°, C3–C5–O9 117°, C6–C5–O9 110°, C5–C6–C7 107°, C6–C7–C8 106°, C7–C8–O9 111°, C5–O9–C8 107°

C=CC/C=C\[C@@H]1C[C@@H]1C1CC1

atom x y z
C1 2.109 -0.109 3.466
C2 1.020 0.635 3.652
C3 0.237 1.321 2.565
C4 0.895 1.299 1.219
C5 0.577 0.496 0.197
C6 -0.472 -0.539 0.206
C7 -0.306 -1.759 -0.670
C8 -1.349 -0.741 -1.015
C9 -1.243 0.152 -2.207
C10 -1.491 -0.417 -3.577
C11 -0.117 0.056 -3.196
H12 2.612 -0.575 4.301
H13 2.517 -0.271 2.477
H14 0.638 0.767 4.659
H15 -0.759 0.876 2.516
H16 0.076 2.359 2.865
H17 1.718 1.992 1.082
H18 1.135 0.599 -0.726
H19 -0.954 -0.713 1.157
H20 0.588 -1.800 -1.274
H21 -0.630 -2.710 -0.275
H22 -2.366 -1.032 -0.781
H23 -1.623 1.153 -2.046
H24 -1.642 -1.485 -3.638
H25 -2.058 0.168 -4.284
H26 0.243 0.976 -3.631
H27 0.642 -0.696 -3.042

Bonds of each atom but hydrogen, with their lengths:
C1: C2 1.332, H12 1.080, H13 1.082
C2: C1 1.332, C3 1.505, H14 1.085
C3: C2 1.505, C4 1.498, H15 1.092, H16 1.092
C4: C3 1.498, C5 1.338, H17 1.085
C5: C4 1.338, C6 1.474, H18 1.083
C6: C5 1.474, C7 1.511, C8 1.517, H19 1.080
C7: C6 1.511, C8 1.498, H20 1.080, H21 1.080
C8: C6 1.517, C7 1.498, C9 1.493, H22 1.083
C9: C8 1.493, C10 1.504, C11 1.502, H23 1.083
C10: C9 1.504, C11 1.502, H24 1.080, H25 1.079
C11: C9 1.502, C10 1.502, H26 1.079, H27 1.079

Double bonds: C1=C2, C4=C5

Angles: C1–C2–C3 125°, C2–C3–C4 114°, C3–C4–C5 126°, C4–C5–C6 126°, C5–C6–C7 119°, C5–C6–C8 120°, C7–C6–C8 59°, C6–C7–C8 61°, C6–C8–C7 60°, C6–C8–C9 121°, C7–C8–C9 123°, C8–C9–C10 119°, C8–C9–C11 123°, C10–C9–C11 60°, C9–C10–C11 60°, C9–C11–C10 60°

CCN(C=O)Cc1ccncc1

atom x y z
C1 -0.747 -2.862 0.499
C2 -1.131 -1.405 0.707
N3 -1.165 -0.642 -0.526
C4 -2.325 -0.138 -1.016
O5 -2.419 0.593 -1.982
C6 0.091 -0.276 -1.158
C7 0.816 0.800 -0.392
C8 0.229 2.050 -0.201
C9 0.921 3.011 0.521
N10 2.132 2.815 1.056
C11 2.685 1.618 0.865
C12 2.072 0.588 0.157
H13 0.245 -2.954 0.058
H14 -1.460 -3.355 -0.160
H15 -0.735 -3.386 1.453
H16 -2.122 -1.342 1.158
H17 -0.436 -0.923 1.397
H18 -3.199 -0.469 -0.436
H19 0.721 -1.161 -1.245
H20 -0.155 0.075 -2.159
H21 -0.746 2.267 -0.617
H22 0.488 3.990 0.677
H23 3.664 1.471 1.303
H24 2.576 -0.363 0.040

Bonds of each atom but hydrogen, with their lengths:
C1: C2 1.521, H13 1.089, H14 1.089, H15 1.089
C2: C1 1.521, N3 1.450, H16 1.091, H17 1.092
N3: C2 1.450, C4 1.356, C6 1.453
C4: N3 1.356, O5 1.215, H18 1.100
O5: C4 1.215
C6: N3 1.453, C7 1.507, H19 1.090, H20 1.089
C7: C6 1.507, C8 1.394, C12 1.387
C8: C7 1.394, C9 1.387, H21 1.082
C9: C8 1.387, N10 1.338, H22 1.082
N10: C9 1.338, C11 1.332
C11: N10 1.332, C12 1.392, H23 1.083
C12: C7 1.387, C11 1.392, H24 1.083

Double bond: C4=O5
Aromatic bonds: C7:C8, C7:C12, C8:C9, C9:N10, N10:C11, C11:C12

Angles: C1–C2–N3 113°, C2–N3–C4 122°, C2–N3–C6 119°, C4–N3–C6 119°, N3–C4–O5 125°, N3–C6–C7 112°, C6–C7–C8 120°, C6–C7–C12 122°, C8–C7–C12 118°, C7–C8–C9 119°, C8–C9–N10 124°, C9–N10–C11 117°, N10–C11–C12 124°, C7–C12–C11 119°

CC#C[C@@H](C#N)CC(F)F

atom x y z
C1 -2.836 -0.125 1.485
C2 -1.699 -0.241 0.578
C3 -0.770 -0.345 -0.182
C4 0.381 -0.442 -1.085
C5 -0.019 -0.168 -2.472
N6 -0.302 0.064 -3.568
C7 1.512 0.520 -0.682
C8 2.027 0.212 0.698
F9 3.036 1.065 1.001
F10 2.541 -1.049 0.725
H11 -3.317 -1.091 1.620
H12 -2.516 0.239 2.459
H13 -3.570 0.571 1.084
H14 0.771 -1.462 -1.058
H15 2.342 0.429 -1.381
H16 1.148 1.546 -0.700
H17 1.272 0.279 1.479

Bonds of each atom but hydrogen, with their lengths:
C1: C2 1.459, H11 1.088, H12 1.088, H13 1.088
C2: C1 1.459, C3 1.205
C3: C2 1.205, C4 1.466
C4: C3 1.466, C5 1.469, C7 1.539, H14 1.092
C5: C4 1.469, N6 1.155
N6: C5 1.155
C7: C4 1.539, C8 1.505, H15 1.089, H16 1.089
C8: C7 1.505, F9 1.356, F10 1.362, H17 1.088
F9: C8 1.356
F10: C8 1.362

Triple bonds: C2#C3, C5#N6

Angles: C1–C2–C3 179°, C2–C3–C4 178°, C3–C4–C5 111°, C3–C4–C7 112°, C5–C4–C7 109°, C4–C5–N6 178°, C4–C7–C8 111°, C7–C8–F9 109°, C7–C8–F10 110°, F9–C8–F10 107°

Nc1ccc([C@@H](C[C@H]2CO2)N=O)cc1

atom x y z
N1 -3.950 1.700 -0.193
C2 -2.600 1.367 -0.296
C3 -1.679 1.828 0.647
C4 -0.346 1.453 0.568
C5 0.104 0.600 -0.437
C6 1.548 0.193 -0.499
C7 1.767 -1.306 -0.292
C8 1.331 -1.724 1.081
C9 2.093 -2.699 1.857
O10 2.188 -1.300 2.146
N11 2.055 0.503 -1.875
O12 3.019 1.227 -1.879
C13 -0.820 0.138 -1.375
C14 -2.153 0.516 -1.309
H15 -4.131 2.559 0.299
H16 -4.454 1.665 -1.063
H17 -2.011 2.483 1.442
H18 0.356 1.825 1.304
H19 2.143 0.760 0.219
H20 1.207 -1.864 -1.045
H21 2.827 -1.537 -0.417
H22 0.276 -1.608 1.301
H23 2.985 -3.134 1.424
H24 1.594 -3.287 2.616
H25 -0.494 -0.513 -2.175
H26 -2.854 0.152 -2.048

Bonds of each atom but hydrogen, with their lengths:
N1: C2 1.394, H15 1.006, H16 1.006
C2: N1 1.394, C3 1.396, C14 1.396
C3: C2 1.396, C4 1.387, H17 1.082
C4: C3 1.387, C5 1.393, H18 1.083
C5: C4 1.393, C6 1.502, C13 1.395
C6: C5 1.502, C7 1.529, N11 1.499, H19 1.091
C7: C6 1.529, C8 1.500, H20 1.092, H21 1.092
C8: C7 1.500, C9 1.461, O10 1.431, H22 1.084
C9: C8 1.461, O10 1.432, H23 1.083, H24 1.082
O10: C8 1.431, C9 1.432
N11: C6 1.499, O12 1.206
O12: N11 1.206
C13: C5 1.395, C14 1.387, H25 1.082
C14: C2 1.396, C13 1.387, H26 1.082

Double bond: N11=O12
Aromatic bonds: C2:C3, C2:C14, C3:C4, C4:C5, C5:C13, C13:C14

Angles: N1–C2–C3 121°, N1–C2–C14 121°, C3–C2–C14 119°, C2–C3–C4 120°, C3–C4–C5 121°, C4–C5–C6 120°, C4–C5–C13 118°, C6–C5–C13 121°, C5–C6–C7 113°, C5–C6–N11 108°, C7–C6–N11 106°, C6–C7–C8 111°, C7–C8–C9 121°, C7–C8–O10 115°, C9–C8–O10 59°, C8–C9–O10 59°, C8–O10–C9 61°, C6–N11–O12 113°, C5–C13–C14 121°, C2–C14–C13 121°